Calculated positions (Å), relaxed molecules. Atoms in no particular order

28
C13H12O3
C 1.243 0.403 1.475
O -1.057 1.121 1.528
C 0.143 0.974 2.320
H 3.944 -1.081 -0.867
H 1.604 2.254 0.451
H -2.725 0.241 -4.183
H -0.171 -0.780 -0.845
O -1.549 -1.042 1.922
H 1.083 -1.572 2.285
C -2.814 0.182 0.280
C -2.240 0.042 -3.246
H -0.231 -0.705 -3.587
H -3.227 1.188 0.346
C -1.762 -0.008 1.343
C -1.016 -0.424 -2.909
C 1.879 1.210 0.531
H 2.830 -2.519 0.808
H -3.607 -0.543 0.450
H -0.069 0.343 3.179
C 2.848 0.680 -0.310
C -0.985 -0.464 -1.476
O -2.979 0.300 -2.130
C -2.196 -0.016 -1.061
C 1.592 -0.943 1.570
C 2.566 -1.474 0.730
H 3.333 1.312 -1.040
C 3.191 -0.666 -0.212
H 0.372 1.984 2.644

Bonds of each atom but hydrogen, with their lengths:
C1: C3 1.500, C16 1.395, C24 1.394
O2: C3 1.445, C14 1.344
C3: C1 1.500, O2 1.445, H19 1.087, H28 1.085
O8: C14 1.204
C10: H13 1.089, C14 1.508, H18 1.088, C23 1.490
C11: H6 1.074, C15 1.352, O22 1.363
C14: O2 1.344, O8 1.204, C10 1.508
C15: C11 1.352, H12 1.075, C21 1.434
C16: C1 1.395, H5 1.083, C20 1.388
C20: C16 1.388, H26 1.081, C27 1.392
C21: H7 1.077, C15 1.434, C23 1.356
O22: C11 1.363, C23 1.362
C23: C10 1.490, C21 1.356, O22 1.362
C24: C1 1.394, H9 1.080, C25 1.391
C25: H17 1.081, C24 1.391, C27 1.390
C27: H4 1.081, C20 1.392, C25 1.390

Double bond: O8=C14
Aromatic bonds: C1:C16, C1:C24, C11:C15, C11:O22, C15:C21, C16:C20, C20:C27, C21:C23, O22:C23, C24:C25, C25:C27

SMILES: O=C(Cc1ccco1)OCc1ccccc1

Atoms in the order of the SMILES: O8, C14, C10, C23, C21, C15, C11, O22, O2, C3, C1, C24, C25, C27, C20, C16

28
C8H16O2S2
C -0.587 0.925 -0.811
H 0.797 -1.721 1.755
C 1.388 3.356 -1.640
C -1.534 0.382 0.258
C -1.166 -3.614 0.812
H -2.522 0.209 -0.166
S 1.999 1.674 -1.495
H 1.429 3.824 -0.657
H 0.823 1.864 0.547
H 0.403 -0.089 2.241
H 1.446 -0.928 -0.507
H -0.547 0.234 -1.657
C 0.815 1.102 -0.240
H -0.984 1.869 -1.187
H 0.378 3.362 -2.043
S -1.183 -2.245 -0.350
H 2.061 3.868 -2.323
H -0.216 -3.647 1.343
O 3.313 1.775 -0.812
O -2.572 -2.165 -0.872
C 1.350 -0.212 0.315
H 2.346 -0.057 0.725
H -1.640 1.123 1.056
C 0.413 -0.769 1.384
C -1.026 -0.909 0.892
H -2.001 -3.490 1.500
H -1.694 -1.199 1.706
H -1.292 -4.520 0.227

Bonds of each atom but hydrogen, with their lengths:
C1: C4 1.528, H12 1.093, C13 1.524, H14 1.091
C3: S7 1.795, H8 1.089, H15 1.087, H17 1.087
C4: C1 1.528, H6 1.089, H23 1.094, C25 1.525
C5: S16 1.796, H18 1.089, H26 1.089, H28 1.086
S7: C3 1.795, C13 1.818, O19 1.484
C13: C1 1.524, S7 1.818, H9 1.095, C21 1.523
S16: C5 1.796, O20 1.486, C25 1.831
O19: S7 1.484
O20: S16 1.486
C21: H11 1.094, C13 1.523, H22 1.088, C24 1.527
C24: H2 1.092, H10 1.094, C21 1.527, C25 1.527
C25: C4 1.525, S16 1.831, C24 1.527, H27 1.092

Double bonds: S7=O19, S16=O20

SMILES: C[S@@](=O)[C@H]1CC[C@@H]([S@@](C)=O)CC1

Atoms in the order of the SMILES: C3, S7, O19, C13, C1, C4, C25, S16, C5, O20, C24, C21

29
C13H14O2
C -1.818 2.128 -1.612
H 3.892 -0.524 -2.916
H 0.535 0.944 -1.842
O 1.893 -0.653 -2.819
H -1.196 -0.203 3.234
H -1.114 -3.039 0.039
H 4.170 0.613 -0.814
H -1.680 1.081 -1.828
C -0.887 -2.054 0.429
C 2.180 1.160 -0.486
H -0.022 -1.368 -1.416
H -2.738 2.596 -1.923
C 3.148 0.521 -1.157
C -0.922 2.875 -0.968
H -1.102 3.917 -0.744
H -2.475 -3.463 2.072
C 2.960 -0.274 -2.381
C 0.714 1.171 -0.792
C -1.854 -2.775 2.642
C -0.278 -1.116 -0.396
H 2.446 1.736 0.394
C -0.321 0.476 1.401
C -1.221 -1.748 1.747
C 0.009 0.158 0.087
H -2.474 -2.304 3.403
H -1.092 -3.364 3.154
H -0.120 1.471 1.777
C -0.933 -0.467 2.218
O 0.301 2.507 -0.506

Bonds of each atom but hydrogen, with their lengths:
C1: H8 1.078, H12 1.078, C14 1.333
O4: C17 1.214
C9: H6 1.083, C20 1.390, C23 1.394
C10: C13 1.340, C18 1.498, H21 1.085
C13: H7 1.082, C10 1.340, C17 1.472
C14: C1 1.333, H15 1.081, O29 1.358
C17: H2 1.103, O4 1.214, C13 1.472
C18: H3 1.089, C10 1.498, C24 1.515, O29 1.427
C19: H16 1.088, C23 1.502, H25 1.089, H26 1.091
C20: C9 1.390, H11 1.081, C24 1.392
C22: C24 1.392, H27 1.082, C28 1.390
C23: C9 1.394, C19 1.502, C28 1.395
C24: C18 1.515, C20 1.392, C22 1.392
C28: H5 1.082, C22 1.390, C23 1.395
O29: C14 1.358, C18 1.427

Double bonds: C1=C14, O4=C17, C10=C13
Aromatic bonds: C9:C20, C9:C23, C20:C24, C22:C24, C22:C28, C23:C28

SMILES: C=CO[C@@H](/C=C\C=O)c1ccc(C)cc1

Atoms in the order of the SMILES: C1, C14, O29, C18, C10, C13, C17, O4, C24, C22, C28, C23, C19, C9, C20

28
C10H15NO2
C -1.342 0.027 -1.188
O -1.936 0.770 -2.147
H -2.687 2.285 -0.949
C 1.131 -0.342 -1.234
H 3.044 2.150 -0.739
H -1.849 -1.202 1.640
C -0.192 0.134 1.884
H -0.320 -1.818 -1.583
H -0.809 0.900 2.356
C -1.083 -0.742 1.014
N -1.762 0.049 0.005
H -0.154 -1.208 3.586
O 1.437 0.982 -1.322
C 0.545 -0.685 2.933
C 2.139 -1.014 -0.622
H 1.178 -0.057 3.556
H 2.159 -2.069 -0.412
H -3.377 2.096 -2.589
C -3.023 1.577 -1.704
H -0.482 -1.554 0.591
C 3.141 -0.039 -0.305
H -3.809 0.959 -1.276
H 4.083 -0.201 0.189
H -0.212 -0.610 -2.861
H 1.181 -1.432 2.458
C 2.661 1.146 -0.749
C -0.188 -0.755 -1.782
H 0.527 0.653 1.247

Bonds of each atom but hydrogen, with their lengths:
C1: O2 1.351, N11 1.265, C27 1.515
O2: C1 1.351, C19 1.424
C4: O13 1.362, C15 1.357, C27 1.487
C7: H9 1.091, C10 1.523, C14 1.521, H28 1.092
C10: H6 1.091, C7 1.523, N11 1.451, H20 1.095
N11: C1 1.265, C10 1.451
O13: C4 1.362, C26 1.361
C14: C7 1.521, H12 1.090, H16 1.088, H25 1.090
C15: C4 1.357, H17 1.076, C21 1.434
C19: O2 1.424, H3 1.088, H18 1.085, H22 1.088
C21: C15 1.434, H23 1.076, C26 1.353
C26: H5 1.075, O13 1.361, C21 1.353
C27: C1 1.515, C4 1.487, H8 1.089, H24 1.089

Double bond: C1=N11
Aromatic bonds: C4:O13, C4:C15, O13:C26, C15:C21, C21:C26

SMILES: CCC/N=C(\Cc1ccco1)OC

Atoms in the order of the SMILES: C14, C7, C10, N11, C1, C27, C4, C15, C21, C26, O13, O2, C19